Proton affinities (computed, gas phase, 298.15 K, ±0.02 eV)

**CCc1ccc(C(C)=O)nc1**

ion formed	atom	proton affinity (eV)
CCc1ccc(C(C)=O)[nH+]c1	N	9.794
CCc1ccc(C(C)=[OH+])nc1	O	9.225

**CCc1ccc(C(C)C)cn1**

ion formed	atom	proton affinity (eV)
CCc1ccc(C(C)C)c[nH+]1	N	10.041